Distorted molecules, computed positions (Å) and forces (kJ/mol/Å, ±0.9). Atoms in the order of the SMILES, hydrogens last

CN(C)C/C(C=O)=N\O

Energy above the relaxed shape: 14.3 kJ/mol

Positions:
C1 -1.758 0.508 1.270
N2 -0.747 -0.200 0.496
C3 -1.315 -0.703 -0.750
C4 0.390 0.681 0.226
C5 1.562 -0.070 -0.336
C6 2.408 0.557 -1.369
O7 2.175 1.647 -1.844
N8 1.977 -1.240 0.016
O9 1.256 -1.893 0.967
H10 -1.334 0.835 2.217
H11 -2.137 1.386 0.731
H12 -2.590 -0.161 1.473
H13 -1.685 0.113 -1.383
H14 -2.141 -1.374 -0.521
H15 -0.562 -1.261 -1.302
H16 0.131 1.496 -0.460
H17 0.673 1.098 1.096
H18 3.272 -0.049 -1.676
H19 0.398 -1.406 1.073

Forces:
C1 3.6 0.2 -2.9
N2 -5.1 -3.3 -8.0
C3 -5.3 -1.0 3.6
C4 -95.5 -133.8 -286.9
C5 2.8 -4.8 -6.6
C6 -0.9 -1.9 -0.6
O7 0.3 1.2 -0.1
N8 0.3 3.0 0.0
O9 2.0 -3.2 0.3
H10 0.4 0.6 1.0
H11 -0.3 -0.2 0.3
H12 -1.1 -0.8 1.1
H13 0.7 -0.3 0.4
H14 1.3 1.0 -0.8
H15 1.8 -0.9 -1.0
H16 -1.9 -2.5 -7.1
H17 98.2 146.4 307.4
H18 1.0 -0.3 -0.1
H19 -2.2 0.7 0.0

C[S@](=O)C[C@@H](C#N)C(C)(C)C

Energy above the relaxed shape: 809.8 kJ/mol

Positions:
C1 3.229 2.119 0.521
S2 1.461 2.269 0.464
O3 0.880 2.513 1.844
C4 0.865 0.570 -0.096
C5 -0.462 0.611 0.048
C6 -1.259 1.138 -1.229
N7 -1.407 1.750 -2.301
C8 -0.929 -0.881 -0.142
C9 -0.461 -1.580 -1.256
C10 -0.360 -1.588 1.291
C11 -2.492 -1.022 -0.226
H12 3.308 1.428 1.125
H13 3.560 3.006 0.735
H14 3.484 1.834 -0.439
H15 1.447 0.130 0.707
H16 1.414 0.460 -1.226
H17 -1.010 1.091 0.663
H18 -0.704 -1.201 -2.313
H19 0.690 -1.768 -1.483
H20 -0.865 -2.786 -1.345
H21 -1.102 -2.801 1.385
H22 -0.919 -1.026 2.137
H23 0.509 -1.862 1.282
H24 -2.862 -0.563 -1.049
H25 -2.887 -0.410 0.752
H26 -3.020 -1.972 -0.129

Forces:
C1 -402.1 118.1 -501.8
S2 -218.4 270.4 -74.2
O3 96.4 -93.0 -90.4
C4 976.9 303.6 -176.5
C5 -620.2 -494.4 -808.8
C6 173.1 440.3 -524.8
N7 28.3 -347.1 567.3
C8 -176.2 -114.1 582.4
C9 326.7 -548.3 -647.8
C10 -1475.6 37.3 -83.7
C11 34.0 118.6 572.7
H12 201.5 -635.5 608.2
H13 197.2 458.7 149.9
H14 75.7 -56.3 -189.3
H15 -40.0 -141.0 -23.1
H16 -184.1 -4.7 316.5
H17 -245.4 274.9 557.1
H18 -37.3 1.6 158.1
H19 -181.8 53.5 126.6
H20 82.5 330.1 64.6
H21 222.7 330.3 -41.5
H22 184.0 -75.3 -109.0
H23 930.1 -228.5 37.7
H24 -99.2 151.4 -247.6
H25 53.1 -114.2 -221.6
H26 98.4 -36.3 -1.0

CCN(C)/C=C/C#N

Energy above the relaxed shape: 23.5 kJ/mol

Positions:
C1 1.157 0.534 -1.847
C2 0.905 1.240 -0.562
N3 -0.148 0.544 0.237
C4 -1.505 0.638 -0.200
C5 0.192 -0.505 0.986
C6 -0.680 -1.441 1.537
C7 -0.170 -2.435 2.427
N8 0.260 -3.248 3.107
H9 1.940 1.011 -2.376
H10 1.433 -0.496 -1.745
H11 0.252 0.529 -2.485
H12 1.798 1.242 0.079
H13 0.597 2.286 -0.702
H14 -1.589 1.632 -0.759
H15 -2.148 0.687 0.656
H16 -1.795 -0.186 -0.863
H17 1.240 -0.544 1.285
H18 -1.714 -1.446 1.287

Forces:
C1 -108.0 -11.3 -90.5
C2 -52.7 -45.1 153.8
N3 69.4 80.7 -73.3
C4 6.7 173.7 -142.6
C5 -30.3 -135.9 163.8
C6 152.2 83.6 -50.0
C7 -78.5 156.2 -151.6
N8 67.1 -132.5 120.7
H9 70.6 53.4 -66.0
H10 18.5 -53.2 45.6
H11 40.2 17.3 23.9
H12 -18.0 6.0 -24.5
H13 0.8 -36.4 -0.9
H14 -14.7 -138.7 62.0
H15 -48.1 -9.8 39.1
H16 -5.6 10.6 10.1
H17 -18.4 -8.7 -18.7
H18 -51.0 -10.0 -1.1